Conformers of C=C/C=C(\C(=O)COC)[S@](C)=O (computed, isolated molecules, atoms numbered as in the SMILES, hydrogens last, ±0.004 eV)

conformer	shape	ΔE (eV)
1	C1-C2-C3-C4 -179°; C3-C4-C5-O6 -42°; C4-C5-C7-O8 -44°; C5-C7-O8-C9 -68°; C3-C4-S10-C11 111°	0.000
2	C1-C2-C3-C4 -178°; C3-C4-C5-O6 -124°; C4-C5-C7-O8 -176°; C5-C7-O8-C9 -77°; C3-C4-S10-C11 107°	0.019
3	C1-C2-C3-C4 -179°; C3-C4-C5-O6 -120°; C4-C5-C7-O8 -178°; C5-C7-O8-C9 74°; C3-C4-S10-C11 108°	0.021
4	C1-C2-C3-C4 179°; C3-C4-C5-O6 53°; C4-C5-C7-O8 -175°; C5-C7-O8-C9 -77°; C3-C4-S10-C11 -124°	0.038
5	C1-C2-C3-C4 -179°; C3-C4-C5-O6 -29°; C4-C5-C7-O8 -42°; C5-C7-O8-C9 161°; C3-C4-S10-C11 -82°	0.039